# Enthalpies of isomers (computed, gas phase, 298.15 K)

## C4H4FN3O2 (±0.8 kJ/mol)

| isomer | ΔH relative to the lowest isomer listed (kJ/mol) |
| --- | --- |
| O/N=C(\O)c1c[nH]c(F)n1 | 0 |
| O/N=C(/O)c1c[nH]c(F)n1 | 5 |

## C11H11NS2 (±3 kJ/mol)

| isomer | ΔH relative to the lowest isomer listed (kJ/mol) |
| --- | --- |
| CSc1ccc2ccc(SC)nc2c1 | 0 |
| CSc1nc(Cc2ccccc2)cs1 | 32 |
| CSc1csc(Cc2ccccc2)n1 | 35 |
| c1csc(CSCc2ccncc2)c1 | 63 |
| C=CCSSCc1ccc(C#N)cc1 | 87 |
| C=C[C@H](CC#N)S/C=C/c1cccs1 | 181 |
| C=C[C@H](S/C=C\CC#N)c1cccs1 | 197 |

## C4H7ClN2O (±0.8 kJ/mol)

| isomer | ΔH relative to the lowest isomer listed (kJ/mol) |
| --- | --- |
| N[C@H]1NC(=O)[C@@H]1CCl | 0 |
| N[C@H]1NC(=O)[C@H]1CCl | 2 |

## C4H8N2O2S (±0.8 kJ/mol)

| isomer | ΔH relative to the lowest isomer listed (kJ/mol) |
| --- | --- |
| C[S@](=O)C[C@@](N)(O)C#N | 0 |
| C[S@](=O)C[C@](N)(O)C#N | 1 |